Calculated geometry and vibrations (isolated molecules, Å, at the energy minimum)

C#CCC(O)(O)[C@@H]1CO1, C6H8O3:

17
C#CCC(O)(O)[C@@H]1CO1 C6H8O3
C -0.244 -2.564 -2.242
C -0.084 -1.456 -1.798
C 0.057 -0.129 -1.206
C -0.253 -0.154 0.292
O 0.774 -0.866 0.913
O -1.508 -0.725 0.545
C -0.340 1.252 0.845
C 0.869 1.976 1.222
O 0.029 1.369 2.216
H -0.361 -3.538 -2.650
H 1.071 0.243 -1.350
H -0.635 0.559 -1.692
H 0.671 -0.709 1.860
H -1.499 -1.608 0.157
H -1.233 1.798 0.568
H 0.858 3.057 1.225
H 1.828 1.493 1.093

Frequencies (harmonic, cm-1): 70, 97, 133, 210, 268, 324, 336, 364, 411, 430, 461, 495, 582, 644, 669, 680, 805, 855, 917, 927, 948, 1002, 1060, 1103, 1135, 1167, 1169, 1187, 1263, 1300, 1319, 1362, 1410, 1467, 1484, 1529, 2179, 3062, 3115, 3125, 3165, 3225, 3462, 3761, 3776
Zero-point energy: 350 kJ/mol
Entropy at 298.15 K (vibrations below 60 cm^-1 counted as 60): 389.9 J/(mol K)
Rotational constants (GHz): 3.998, 1.016, 0.971

C1CC[C@@H]2CCOCC[C@H]2NC1, C10H19NO:

31
C1CC[C@@H]2CCOCC[C@H]2NC1 C10H19NO
C -1.800 2.252 -0.553
C -1.945 1.324 0.648
C -1.926 -0.156 0.253
C -0.542 -0.809 0.197
C -0.093 -1.150 1.623
C 1.365 -1.559 1.787
O 1.843 -2.392 0.745
C 2.472 -1.663 -0.289
C 1.526 -0.946 -1.238
C 0.513 -0.002 -0.588
N -0.096 0.809 -1.646
C -0.446 2.167 -1.235
H -1.963 3.287 -0.243
H -2.576 2.004 -1.280
H -2.889 1.549 1.146
H -1.159 1.538 1.379
H -2.412 -0.258 -0.719
H -2.524 -0.731 0.964
H -0.664 -1.755 -0.337
H -0.268 -0.292 2.280
H -0.735 -1.954 1.986
H 2.006 -0.674 1.858
H 1.484 -2.120 2.714
H 3.062 -2.387 -0.851
H 3.165 -0.939 0.155
H 0.977 -1.676 -1.836
H 2.158 -0.373 -1.925
H 1.048 0.662 0.113
H 0.559 0.871 -2.412
H -0.462 2.791 -2.130
H 0.321 2.583 -0.563

Frequencies (harmonic, cm-1): 73, 101, 173, 184, 240, 269, 291, 315, 335, 354, 435, 453, 476, 515, 533, 574, 602, 747, 781, 810, 845, 849, 874, 906, 927, 945, 954, 985, 1005, 1047, 1062, 1084, 1094, 1114, 1127, 1141, 1175, 1187, 1190, 1216, 1230, 1252, 1271, 1291, 1298, 1308, 1324, 1343, 1345, 1363, 1369, 1384, 1394, 1399, 1401, 1406, 1410, 1428, 1434, 1482, 1482, 1487, 1492, 1498, 1499, 1503, 1514, 1520, 2912, 2933, 2985, 3004, 3010, 3015, 3021, 3026, 3028, 3036, 3067, 3069, 3070, 3071, 3076, 3084, 3085, 3092, 3541
Zero-point energy: 755 kJ/mol
Entropy at 298.15 K (vibrations below 60 cm^-1 counted as 60): 419.4 J/(mol K)
Rotational constants (GHz): 1.667, 0.688, 0.545

F[C@@]12CCC[C@@H]1[C@@H]1OCCC[C@@H]1N[C@H]2CNc1ncncn1, C15H22FN5O:

44
F[C@@]12CCC[C@@H]1[C@@H]1OCCC[C@@H]1N[C@H]2CNc1ncncn1 C15H22FN5O
F 1.162 -2.169 1.336
C 1.343 -1.119 0.406
C 2.621 -0.385 0.777
C 3.716 -1.203 0.094
C 3.099 -1.507 -1.272
C 1.617 -1.776 -0.967
C 0.638 -1.319 -2.034
O 0.912 0.044 -2.333
C 0.044 0.572 -3.325
C -1.400 0.527 -2.866
C -1.783 -0.915 -2.564
C -0.808 -1.532 -1.564
N -1.051 -1.018 -0.200
C 0.066 -0.295 0.408
C -0.337 0.148 1.803
N -1.523 0.969 1.698
C -1.928 1.830 2.640
N -1.131 2.044 3.701
C -1.605 2.934 4.563
N -2.755 3.599 4.478
C -3.459 3.290 3.382
N -3.119 2.434 2.437
H 2.584 0.616 0.341
H 2.729 -0.293 1.856
H 3.884 -2.126 0.651
H 4.664 -0.673 0.026
H 3.572 -2.345 -1.781
H 3.178 -0.629 -1.914
H 1.452 -2.846 -0.824
H 0.784 -1.911 -2.948
H 0.383 1.589 -3.507
H 0.162 -0.004 -4.253
H -1.512 1.141 -1.970
H -2.046 0.948 -3.638
H -2.793 -0.983 -2.164
H -1.751 -1.495 -3.491
H -0.965 -2.614 -1.551
H -1.268 -1.801 0.405
H 0.258 0.593 -0.193
H -0.517 -0.723 2.439
H 0.456 0.731 2.265
H -2.178 0.742 0.968
H -0.988 3.137 5.429
H -4.409 3.794 3.258

Frequencies (harmonic, cm-1): 16, 28, 44, 50, 95, 128, 138, 168, 175, 188, 201, 216, 239, 257, 287, 329, 335, 372, 376, 397, 445, 470, 484, 511, 527, 554, 559, 566, 612, 651, 672, 693, 707, 735, 772, 836, 837, 852, 862, 876, 883, 891, 904, 928, 937, 941, 952, 988, 992, 995, 1004, 1029, 1040, 1046, 1047, 1065, 1098, 1100, 1120, 1135, 1155, 1156, 1161, 1173, 1181, 1186, 1208, 1216, 1220, 1231, 1253, 1258, 1269, 1294, 1300, 1309, 1328, 1332, 1336, 1351, 1354, 1359, 1370, 1371, 1379, 1384, 1389, 1397, 1404, 1416, 1418, 1427, 1456, 1476, 1480, 1489, 1499, 1501, 1510, 1513, 1527, 1579, 1606, 1638, 2970, 2980, 3019, 3032, 3034, 3042, 3044, 3055, 3056, 3063, 3091, 3096, 3096, 3109, 3110, 3116, 3121, 3123, 3178, 3182, 3514, 3612
Zero-point energy: 992 kJ/mol
Entropy at 298.15 K (vibrations below 60 cm^-1 counted as 60): 576.6 J/(mol K)
Rotational constants (GHz): 0.473, 0.169, 0.140

F[C@@]12CCC[C@@H]1[C@@H]1OCCC[C@H]1N[C@@H]2CNc1ncncn1, C15H22FN5O:

44
F[C@@]12CCC[C@@H]1[C@@H]1OCCC[C@H]1N[C@@H]2CNc1ncncn1 C15H22FN5O
F 1.484 -2.622 -1.428
C 0.735 -1.434 -1.488
C 0.774 -0.862 -2.898
C -0.552 -0.092 -3.055
C -1.496 -0.619 -1.942
C -0.740 -1.781 -1.291
C -1.079 -2.095 0.152
O -2.486 -2.181 0.279
C -2.856 -2.616 1.579
C -2.363 -1.659 2.651
C -0.852 -1.471 2.545
C -0.490 -1.076 1.124
N 0.957 -0.962 0.959
C 1.342 -0.545 -0.392
C 1.076 0.950 -0.556
N 1.702 1.634 0.550
C 1.825 2.968 0.605
N 1.486 3.682 -0.483
C 1.665 4.990 -0.349
N 2.123 5.629 0.725
C 2.413 4.807 1.741
N 2.294 3.493 1.757
H 1.658 -0.257 -3.089
H 0.806 -1.715 -3.577
H -0.398 0.981 -2.954
H -0.974 -0.257 -4.044
H -1.718 0.161 -1.215
H -2.453 -0.955 -2.332
H -0.913 -2.680 -1.888
H -0.635 -3.071 0.408
H -2.445 -3.619 1.754
H -3.941 -2.685 1.577
H -2.863 -0.698 2.522
H -2.637 -2.043 3.635
H -0.346 -2.413 2.786
H -0.492 -0.720 3.247
H -0.933 -0.098 0.916
H 1.387 -1.857 1.164
H 2.423 -0.682 -0.469
H 1.507 1.310 -1.487
H 0.009 1.177 -0.591
H 1.805 1.115 1.408
H 1.406 5.599 -1.205
H 2.784 5.269 2.648

Frequencies (harmonic, cm-1): 16, 47, 57, 78, 92, 121, 151, 172, 184, 195, 217, 228, 256, 257, 292, 317, 355, 372, 385, 401, 446, 458, 484, 503, 525, 561, 569, 577, 596, 623, 674, 678, 700, 707, 772, 793, 826, 837, 851, 872, 888, 917, 923, 929, 946, 955, 975, 991, 998, 1004, 1025, 1040, 1047, 1048, 1054, 1072, 1106, 1117, 1137, 1146, 1158, 1163, 1168, 1184, 1186, 1199, 1203, 1220, 1227, 1246, 1260, 1267, 1274, 1291, 1300, 1308, 1314, 1322, 1334, 1337, 1344, 1350, 1370, 1376, 1380, 1384, 1395, 1408, 1408, 1418, 1422, 1426, 1452, 1485, 1495, 1498, 1499, 1507, 1510, 1526, 1534, 1576, 1602, 1635, 2939, 2984, 3012, 3038, 3041, 3041, 3049, 3060, 3062, 3071, 3078, 3088, 3093, 3104, 3113, 3116, 3124, 3132, 3179, 3182, 3508, 3596
Zero-point energy: 994 kJ/mol
Entropy at 298.15 K (vibrations below 60 cm^-1 counted as 60): 571.9 J/(mol K)
Rotational constants (GHz): 0.447, 0.173, 0.146

CC(C)COCOCBr, C6H13BrO2:

22
CC(C)COCOCBr C6H13BrO2
C 0.022 -2.667 0.754
C 0.178 -1.171 0.998
C 1.427 -0.874 1.817
C 0.211 -0.450 -0.333
O 0.294 0.952 -0.102
C 0.380 1.694 -1.269
O -0.834 1.705 -2.004
C -1.881 2.293 -1.336
Br -1.719 4.262 -1.257
H 0.877 -3.054 0.196
H -0.028 -3.207 1.698
H -0.881 -2.891 0.187
H -0.696 -0.808 1.544
H 2.316 -1.231 1.293
H 1.383 -1.379 2.782
H 1.539 0.193 1.990
H -0.686 -0.678 -0.916
H 1.085 -0.770 -0.915
H 1.113 1.279 -1.962
H 0.640 2.711 -0.978
H -2.790 2.108 -1.891
H -1.950 1.985 -0.297

Frequencies (harmonic, cm-1): 26, 33, 51, 124, 128, 204, 216, 251, 269, 323, 374, 416, 444, 468, 613, 629, 851, 926, 932, 936, 962, 975, 990, 1014, 1090, 1161, 1177, 1192, 1204, 1220, 1282, 1288, 1319, 1330, 1346, 1380, 1408, 1418, 1430, 1444, 1495, 1498, 1499, 1511, 1518, 1520, 1526, 2985, 3029, 3031, 3036, 3053, 3056, 3101, 3106, 3106, 3118, 3122, 3134, 3203
Zero-point energy: 499 kJ/mol
Entropy at 298.15 K (vibrations below 60 cm^-1 counted as 60): 447.2 J/(mol K)
Rotational constants (GHz): 3.188, 0.339, 0.332